**Electron affinities of radicals (computed, gas phase, 298.15 K, machine-learned potential, ±0.5 kcal/mol)**

| radical | anion | electron affinity (kcal/mol) |
| --- | --- | --- |
| [CH2]S(=O)C(C)=CP(C)C | [CH2-]S(=O)C(C)=CP(C)C | 45.4 |
| [CH2]S(=O)C=C(C)CF | [CH2-]S(=O)C=C(C)CF | 46.9 |
| [CH2]S(=O)C=C(C)C(N)=O | [CH2-]S(=O)C=C(C)C(N)=O | 55.7 |
| CC(=CS(C)=O)C([NH])=O | CC(=CS(C)=O)C([NH-])=O | 82.0 |